## Vibrations of CC1=CCC1, C5H8, computed (isolated molecules, harmonic)

Frequencies (harmonic, cm-1): 165, 219, 314, 386, 656, 741, 874, 890, 916, 975, 1003, 1003, 1059, 1119, 1180, 1212, 1221, 1245, 1316, 1414, 1473, 1487, 1492, 1498, 1689, 3031, 3049, 3056, 3093, 3095, 3109, 3121, 3191
Zero-point energy: 71.9 kcal/mol
Entropy at 298.15 K (vibrations below 60 cm^-1 counted as 60): 302.1 J/(mol K)
Rotational constants (GHz): 11.793, 4.248, 3.317